Bond dissociation enthalpy by substituent, calculated (gas phase, 298.15 K, ±0.5 kcal/mol)

substituent,molecule,product,bond dissociation enthalpy (kcal/mol)
ethyl,CCCCC(C)N,[CH2]C(N)CCCC + [H],101.9
amino,CC(N)CCN,[CH2]C(N)CCN + [H],101.9
fluoro,CC(N)CCF,[CH2]C(N)CCF + [H],102.1
cyclopropyl,CC(N)CCC1CC1,[CH2]C(N)CCC1CC1 + [H],102.2
nitro,CC(N)CC[N+](=O)[O-],[CH2]C(N)CC[N+](=O)[O-] + [H],102.6

substituent,molecule,product,bond dissociation enthalpy (kcal/mol)
H,O=C(NCCO)c1ccccc1,O=C(NCCO)c1[c]cccc1 + [H],110.6
hydroxymethyl,O=C(NCCO)c1cccc(CO)c1,O=C(NCCO)c1[c]ccc(CO)c1 + [H],110.9
phenyl,O=C(NCCO)c1cccc(-c2ccccc2)c1,O=C(NCCO)c1[c]ccc(-c2ccccc2)c1 + [H],111.0
formyl,O=Cc1cccc(C(=O)NCCO)c1,O=Cc1cc[c]c(C(=O)NCCO)c1 + [H],111.4
nitro,O=C(NCCO)c1cccc([N+](=O)[O-])c1,O=C(NCCO)c1[c]ccc([N+](=O)[O-])c1 + [H],112.2